## Computed isomers (gas phase, 298.15 K)

### C10H7F3S (±0.03 eV)

| isomer | relative enthalpy (eV) |
| --- | --- |
| FC(F)(F)c1ccc(C2=C[C@@H]2S)cc1 | 0.000 |
| FC(F)(F)c1ccc([C@@H]2C=C2S)cc1 | 0.006 |

### C6H10N2O (±0.018 eV)

| isomer | relative enthalpy (eV) |
| --- | --- |
| CC(C)(C#N)CC(N)=O | 0.000 |
| C=C(C)/C=N/CC(N)=O | 0.849 |
| N/C=C(\C(N)=O)C1CC1 | 0.946 |
| CCc1cnn(CO)c1 | 1.246 |
| CO[C@@H]1C[C@@H](C#N)CN1 | 1.408 |
| CC#CCNC(=O)CN | 1.887 |
| CCc1cc(CN)on1 | 1.931 |
| C#CCNC(=O)[C@@H](C)N | 1.950 |
| N#CC[C@@H](CN)[C@@H]1CO1 | 2.089 |
| N#CN[C@@H]1C[C@@H]1CCO | 2.120 |
| OCCN1C=CNC=C1 | 2.237 |
| COCN1C=CNC=C1 | 2.575 |

### C12H16O3 (±0.011 eV)

| isomer | relative enthalpy (eV) |
| --- | --- |
| C=CC[C@@H](O)[C@@H](O)c1ccc(OC)cc1 | 0.000 |
| C=CC[C@@H](O)[C@H](O)c1ccc(OC)cc1 | 0.009 |

### C15H28OS (±0.012 eV)

| isomer | relative enthalpy (eV) |
| --- | --- |
| CS[C@@]12CCCCCC[C@H]1CC[C@H](CCO)C2 | 0.000 |
| CS[C@@]12CCCCCC[C@@H]1CC[C@H](CCO)C2 | 0.004 |
| CS[C@@]12CCCCCC[C@@H]1CC[C@@H](CCO)C2 | 0.119 |
| CS[C@@]12CCCCCC[C@H]1CC[C@@H](CCO)C2 | 0.246 |

### C17H19N3OS2 (±0.04 eV)

| isomer | relative enthalpy (eV) |
| --- | --- |
| O=C(Cc1ncc(S)nc1C[C@@H]1CCCCS1)c1cccnc1 | 0.000 |
| C[C@@H](COCc1csc(NN)c1S)c1cccc2ccncc12 | 1.449 |
| C#C/C(=C/C=C/c1cncs1)NC(=O)C/N=C/[C@@H]1CCCSC1 | 2.519 |

### C5H3F4NO2 (±0.02 eV)

| isomer | relative enthalpy (eV) |
| --- | --- |
| O=C1NC(=O)[C@@H](C(F)(F)F)[C@@H]1F | 0.000 |
| FCc1cc(OC(F)(F)F)on1 | 2.538 |

### C11H16N2 (±0.01 eV)

| isomer | relative enthalpy (eV) |
| --- | --- |
| N[C@@H]1CCC[C@H](c2ccccc2)N1 | 0.000 |
| N[C@@H]1CCC[C@@H](c2ccccc2)N1 | 0.164 |

### C5H9BO5 (±0.009 eV)

| isomer | relative enthalpy (eV) |
| --- | --- |
| CC(=O)O[C@@H](O)/C=C\B(O)O | 0.000 |
| CC(=O)O[C@@H](O)/C=C/B(O)O | 0.015 |